Calculated electron affinities of radicals (isolated molecules, 298.15 K, ±0.02 eV)

radical,anion,electron affinity (eV)
[CH2]C(=O)C(=O)CC#N,[CH2-]C(=O)C(=O)CC#N,2.883
CC(=O)C(=O)[CH]C#N,CC(=O)C(=O)[CH-]C#N,3.268
[CH2]C(=O)C(=O)CF,[CH2-]C(=O)C(=O)CF,2.625
CC(=O)C(=O)[CH]F,CC(=O)C(=O)[CH-]F,2.332
[CH2]C(=O)C(=O)[N+](=O)[O-],[CH2-]C(=O)C(=O)[N+](=O)[O-],3.201